## Calculated geometry (gas phase, Å, at the energy minimum)

### O=C(O)[C@H](CCC1CC1)CC1CC1, C11H18O2

Rotational constants (GHz): 1.570, 0.345, 0.318

31
O=C(O)[C@H](CCC1CC1)CC1CC1
O 1.6930 1.2337 1.2354
C 0.8363 0.4027 1.4006
O 0.8698 -0.4694 2.4300
C -0.3613 0.2075 0.5041
C 0.1170 -0.2506 -0.8746
C 0.8776 -1.5706 -0.8544
C 1.3037 -1.9984 -2.2325
C 2.5198 -2.8600 -2.4045
C 2.5567 -1.4119 -2.8173
C -1.1430 1.5192 0.4139
C -1.6656 1.9879 1.7449
C -2.9245 2.8009 1.8041
C -2.9236 1.3759 2.2914
H 1.6709 -0.2633 2.9299
H -0.9931 -0.5620 0.9508
H 0.7513 0.5289 -1.3025
H -0.7583 -0.3444 -1.5225
H 1.7704 -1.4729 -0.2291
H 0.2588 -2.3461 -0.3941
H 0.4937 -2.1756 -2.9290
H 2.5125 -3.6065 -3.1836
H 3.0594 -3.1398 -1.5116
H 3.1156 -0.7287 -2.1936
H 2.5790 -1.1871 -3.8723
H -1.9832 1.3679 -0.2688
H -0.4968 2.2806 -0.0281
H -0.9062 2.2435 2.4735
H -2.9912 3.5870 2.5400
H -3.4238 3.0096 0.8690
H -2.9931 1.2025 3.3541
H -3.4216 0.6393 1.6770

### O=C[C@H](CBr)CC[N+](=O)[O-], C5H8BrNO3

Rotational constants (GHz): 1.858, 0.429, 0.389

18
O=C[C@H](CBr)CC[N+](=O)[O-]
O 2.1381 -0.0889 -1.1506
C 1.3794 -0.9581 -0.8034
C -0.0077 -0.7068 -0.2514
C -1.0088 -1.6079 -0.9541
Br -1.1369 -1.2098 -2.8563
C -0.3919 0.7662 -0.2906
C 0.3739 1.6267 0.7030
N 0.0379 1.1850 2.0884
O -1.0084 1.5910 2.5693
O 0.8045 0.4007 2.6317
H 1.6695 -2.0222 -0.8700
H 0.0197 -1.0639 0.7872
H -2.0080 -1.4813 -0.5512
H -0.7203 -2.6531 -0.8935
H -0.1910 1.1621 -1.2850
H -1.4605 0.8746 -0.1002
H 1.4462 1.5213 0.5916
H 0.0645 2.6644 0.6350

### O=CCC[C@H](C=O)CCO, C7H12O3

Rotational constants (GHz): 1.366, 1.188, 0.722

22
O=CCC[C@H](C=O)CCO
O 0.1021 0.3950 2.4356
C -0.0698 -0.8042 2.4411
C 0.1531 -1.7061 1.2638
C 0.6151 -0.9786 0.0131
C -0.4780 -0.1179 -0.6096
C -1.4476 -0.9410 -1.4153
O -1.3908 -2.1402 -1.5531
C 0.0566 1.0259 -1.4759
C 0.8065 2.0770 -0.6634
O 0.0354 2.5842 0.4054
H -0.4055 -1.3004 3.3672
H -0.7711 -2.2646 1.0874
H 0.8820 -2.4569 1.5845
H 0.9464 -1.7102 -0.7234
H 1.4718 -0.3561 0.2687
H -1.0845 0.3551 0.1718
H -2.2552 -0.3622 -1.9007
H -0.7815 1.5133 -1.9792
H 0.7198 0.6304 -2.2507
H 1.0442 2.9212 -1.3090
H 1.7543 1.6738 -0.2974
H 0.0967 1.9624 1.1392

### C#C[C@H](CN)CC(C)=O, C7H11NO

Rotational constants (GHz): 2.573, 0.976, 0.868

20
C#C[C@H](CN)CC(C)=O
C 0.6142 1.9519 2.6395
C 0.2983 1.0239 1.9366
C -0.0419 -0.0940 1.0523
C 1.2121 -0.9234 0.7507
N 2.1949 -0.1184 0.0320
C -0.7041 0.4257 -0.2219
C -1.3451 -0.6660 -1.0494
C -1.7834 -0.2696 -2.4342
O -1.5073 -1.7888 -0.6223
H 0.8734 2.7650 3.2705
H -0.7487 -0.7454 1.5684
H 0.9198 -1.7611 0.1207
H 1.5847 -1.3296 1.6962
H 2.9742 -0.6930 -0.2562
H 2.5655 0.5984 0.6437
H -1.4889 1.1450 0.0266
H 0.0270 0.9578 -0.8312
H -0.9104 0.0203 -3.0195
H -2.2933 -1.0976 -2.9160
H -2.4409 0.5987 -2.3865

### C#C[C@H](CN)CCN, C6H12N2

Rotational constants (GHz): 2.894, 1.266, 1.028

20
C#C[C@H](CN)CCN
C 0.7947 2.1936 -1.0544
C 0.2869 1.1533 -0.7134
C -0.3634 -0.0904 -0.2943
C -1.8643 -0.0428 -0.6266
N -2.2045 0.1613 -2.0236
C -0.1468 -0.3681 1.1963
C 1.3152 -0.3954 1.6104
N 2.0530 -1.3973 0.8383
H 1.2493 3.1060 -1.3513
H 0.0772 -0.9129 -0.8656
H -2.3219 0.7572 -0.0426
H -2.3125 -0.9803 -0.2945
H -1.7865 1.0213 -2.3559
H -1.8232 -0.5843 -2.5913
H -0.6698 0.3952 1.7777
H -0.5994 -1.3346 1.4246
H 1.3743 -0.6747 2.6620
H 1.7347 0.6115 1.5162
H 2.2602 -1.0390 -0.0853
H 2.9470 -1.5796 1.2732